Dissociation curves (calculated, gas phase, molecules kept rigid in the shapes that they have in contact, zero with the same shapes far apart, ±0.004 eV)

ClC1CCCC1 and phenol (Oc1ccccc1), Cl···H

| distance (Å) | interaction energy (eV) |
| --- | --- |
| 1.96 | -0.151 |
| 2.16 | -0.261 |
| 2.36 | -0.286 |
| 2.56 | -0.272 |
| 2.76 | -0.242 |
| 3.06 | -0.191 |
| 3.36 | -0.146 |
| 3.86 | -0.091 |
| 4.36 | -0.057 |
| 5.36 | -0.024 |
| 6.36 | -0.012 |
| 8.36 | -0.004 |

O=C(O)[C@@H]1CO1 and toluene (Cc1ccccc1), H···C

| distance (Å) | interaction energy (eV) |
| --- | --- |
| 2.11 | -0.164 |
| 2.31 | -0.264 |
| 2.51 | -0.287 |
| 2.71 | -0.273 |
| 2.91 | -0.245 |
| 3.21 | -0.197 |
| 3.51 | -0.153 |
| 4.01 | -0.098 |
| 4.51 | -0.062 |
| 5.51 | -0.026 |
| 6.51 | -0.011 |
| 8.51 | -0.003 |

ethyl acetate (CCOC(C)=O) and dimethyl ether (COC), C···O

| distance (Å) | interaction energy (eV) |
| --- | --- |
| 2.51 | -0.068 |
| 2.71 | -0.165 |
| 2.91 | -0.187 |
| 3.11 | -0.175 |
| 3.31 | -0.151 |
| 3.61 | -0.113 |
| 3.91 | -0.082 |
| 4.41 | -0.047 |
| 4.91 | -0.028 |
| 5.91 | -0.011 |
| 6.91 | -0.005 |
| 8.91 | -0.002 |